**Conformers (calculated, isolated molecules, atoms numbered as in the SMILES, hydrogens last, machine-learned potential, ±0.1 kcal/mol)**

CC#C/C=C\c1cccc(C(C)=O)c1

conformer	shape	energy above the lowest (kcal/mol)
1	C4-C5-C6-C7 -179°; C9-C10-C11-C12 0°	0.00
2	C4-C5-C6-C7 -175°; C9-C10-C11-C12 -180°	0.00
3	C4-C5-C6-C7 -5°; C9-C10-C11-C12 -1°	0.73
4	C4-C5-C6-C7 -6°; C9-C10-C11-C12 -1°	0.73
5	C4-C5-C6-C7 8°; C9-C10-C11-C12 -179°	0.82

CC#C/C=C\c1cccc([C@H]2CO2)c1

conformer	shape	energy above the lowest (kcal/mol)
1	C4-C5-C6-C7 173°; C9-C10-C11-C12 132°	0.00
2	C4-C5-C6-C7 -176°; C9-C10-C11-C12 130°	0.42
3	C4-C5-C6-C7 -175°; C9-C10-C11-C12 -49°	0.72
4	C4-C5-C6-C7 -177°; C9-C10-C11-C12 -49°	0.75
5	C4-C5-C6-C7 -2°; C9-C10-C11-C12 128°	0.90

CC#C/C=C\c1cccc(CC(C)=O)c1

conformer	shape	energy above the lowest (kcal/mol)
1	C4-C5-C6-C7 167°; C9-C10-C11-C12 -120°; C10-C11-C12-C13 71°	0.00
2	C4-C5-C6-C7 -160°; C9-C10-C11-C12 120°; C10-C11-C12-C13 -61°	0.15
3	C4-C5-C6-C7 160°; C9-C10-C11-C12 -79°; C10-C11-C12-C13 -79°	1.33
4	C4-C5-C6-C7 -179°; C9-C10-C11-C12 -72°; C10-C11-C12-C13 -77°	1.56

CC#C/C=C/c1cccc(CC)c1

conformer	shape	energy above the lowest (kcal/mol)
1	C4-C5-C6-C7 174°; C9-C10-C11-C12 87°	0.00
2	C4-C5-C6-C7 -170°; C9-C10-C11-C12 -86°	0.00
3	C4-C5-C6-C7 1°; C9-C10-C11-C12 -92°	0.00
4	C4-C5-C6-C7 5°; C9-C10-C11-C12 -81°	0.04

CC#C/C=C\c1cccc(CC)c1

conformer	shape	energy above the lowest (kcal/mol)
1	C4-C5-C6-C7 164°; C9-C10-C11-C12 -108°	0.00
2	C4-C5-C6-C7 170°; C9-C10-C11-C12 -96°	0.02
3	C4-C5-C6-C7 1°; C9-C10-C11-C12 84°	0.23
4	C4-C5-C6-C7 8°; C9-C10-C11-C12 -81°	0.26

CC#C/C=C\c1cccc(CF)c1

conformer	shape	energy above the lowest (kcal/mol)
1	C4-C5-C6-C7 -176°; C9-C10-C11-F12 17°	0.00
2	C4-C5-C6-C7 6°; C9-C10-C11-F12 179°	0.22
3	C4-C5-C6-C7 -6°; C9-C10-C11-F12 -23°	0.23